**Vibrations of N#Cc1cccc(/C=C/CO)c1, C10H9NO, calculated (gas phase, harmonic)**

Harmonic vibrations (cm^-1): 24, 82, 89, 118, 143, 173, 264, 309, 338, 370, 385, 448, 466, 512, 558, 612, 641, 697, 750, 805, 838, 913, 926, 935, 970, 994, 1004, 1015, 1060, 1113, 1124, 1180, 1194, 1201, 1260, 1305, 1315, 1338, 1350, 1376, 1420, 1457, 1513, 1525, 1628, 1647, 1706, 2281, 3024, 3096, 3140, 3164, 3192, 3193, 3206, 3217, 3834
Zero-point energy: 433.3 kJ/mol
Entropy at 298.15 K (vibrations below 60 cm^-1 counted as 60): 438.6 J/(mol K)
Rotational constants (GHz): 2.354, 0.383, 0.338